## Geometry (computed, isolated molecules, Å, at the energy minimum)

24
C12H10O2
C 1.1930 1.1272 -0.2115
C -2.4803 -1.8236 -1.0320
C 1.2617 3.2223 0.5591
C 0.4232 2.0727 0.3854
H -0.8942 -1.2729 -2.3691
C -0.8436 -0.8405 0.9865
H 3.4084 3.4024 -0.0310
C -2.9123 -1.8630 0.2884
H -3.1124 -2.2036 -1.8219
H -2.4190 -1.3999 2.3259
H 0.9946 4.1674 0.9961
H -0.6107 1.9667 0.6600
O 2.7362 -1.8999 -0.7516
H -0.2162 -0.4500 1.7765
C -0.4045 -0.7947 -0.3385
H 2.0669 -1.1916 1.0097
H -3.8817 -2.2741 0.5306
O 2.4539 1.6085 -0.4150
C -2.0900 -1.3717 1.2968
C 0.9659 -0.2663 -0.6928
C 2.4728 2.8833 0.0589
C -1.2315 -1.2964 -1.3414
C 2.0178 -1.1941 -0.0943
H 1.1020 -0.3081 -1.7748
SMILES: O=C[C@@H](c1ccccc1)c1ccco1

14
C3H6FNO3
N -0.4580 0.4658 -0.9515
H -0.4843 -0.0680 -1.8017
H 1.4278 2.0790 -0.0819
O 0.2424 0.3455 1.2053
C -0.2432 1.8925 -0.9998
C 0.0600 -2.3022 1.1345
H -0.7800 2.3361 -0.1635
O -0.1734 -1.5351 -0.0087
O 1.1117 2.2551 -0.9729
H 0.3688 -3.2820 0.7873
F -1.1065 -2.4386 1.8317
C -0.1005 -0.1862 0.1767
H -0.6522 2.2589 -1.9354
H 0.7874 -1.8209 1.7800
SMILES: O=C(NCO)OCF